## Molecules in contact (computed, isolated molecules, best geometry found, against the relaxed molecules far apart, ±0.004 eV)

pair	binding energy (eV)	closest contact
O=C[C@@H](F)Cl with ethanol, CCO	0.265	O···H 2.05 Å
OCCO[SiH3] with fluoromethane, CF	0.177	H···F 2.07 Å
NC(=S)CCCl with methanethiol, CS	0.295	H···S 2.43 Å
S=C=NCBr with methyl formate, COC=O	0.267	H···O 2.33 Å
C=C([SiH3])C1CC1 with methanol, CO	0.164	C···H 2.36 Å
CSCC(=O)Cl with acetone, CC(C)=O	0.284	H···O 2.34 Å
O[C@@H](S)[C@@H]1CO1 with tetrahydrofuran, C1CCOC1	0.316	H···O 1.79 Å
CC/C=C/CO with ethanol, CCO	0.292	H···O 1.99 Å
methylamine, CN with fluorine, FF	0.106	N···F 2.42 Å
hydrosulfide, [SH-] with cyclopentadiene, C1=CCC=C1	0.312	S···H 2.92 Å
acetamide, CC(N)=O with neopentane, CC(C)(C)C	0.129	H···H 2.31 Å
C[C@@H]1COCO1 with ammonia, N	0.152	O···H 2.20 Å

16
O=C[C@@H](F)Cl and CCO, binding energy 0.265 eV
O 0.2084 -2.0951 0.3401
C 1.3303 -1.9075 0.7369
C 2.1889 -0.7481 0.2703
F 2.7598 -0.1773 1.3676
Cl 3.4517 -1.4376 -0.7561
H 1.8191 -2.5703 1.4670
H 1.6297 -0.0097 -0.2968
C -1.7431 1.3450 0.4632
C -1.5408 1.0725 -1.0134
O -0.3915 0.2749 -1.2580
H -2.6174 1.9755 0.6224
H -0.8722 1.8487 0.8800
H -1.8955 0.4131 1.0085
H -1.3764 2.0020 -1.5548
H -2.4288 0.5968 -1.4378
H -0.5221 -0.5830 -0.8393

18
OCCO[SiH3] and CF, binding energy 0.177 eV
O -1.8202 -0.4004 0.1110
C -1.3458 -1.4252 0.9575
C 0.1468 -1.5992 0.8223
O 0.7646 -0.3851 1.2270
Si 2.1081 0.1968 0.4947
H -1.3426 0.4035 0.3426
H -1.5872 -1.2142 2.0032
H -1.8527 -2.3433 0.6638
H 0.3912 -1.8292 -0.2200
H 0.4966 -2.4181 1.4551
H 2.3753 1.5155 1.0810
H 3.2608 -0.7023 0.7159
H 1.8957 0.3012 -0.9648
C -0.7099 1.9720 -1.8118
F -0.4828 2.1083 -0.4441
H -1.4878 2.6737 -2.0979
H 0.2165 2.1950 -2.3333
H -1.0268 0.9509 -2.0021

18
NC(=S)CCCl and CS, binding energy 0.295 eV
N 0.1358 0.1482 -1.0225
C -0.3584 -0.6429 -0.0705
S -0.1152 -0.4026 1.5478
C -1.1975 -1.7989 -0.5613
C -2.6784 -1.5462 -0.3478
Cl -3.2600 -0.2057 -1.3792
H 0.6243 0.9993 -0.7652
H -0.1601 0.0312 -1.9757
H -1.0071 -2.0032 -1.6162
H -0.9249 -2.6795 0.0187
H -3.2632 -2.4200 -0.6161
H -2.8734 -1.2645 0.6823
C 2.9761 1.7849 1.0315
S 1.6570 2.8591 0.4094
H 3.2787 2.0910 2.0277
H 3.8163 1.8934 0.3515
H 2.6412 0.7513 1.0455
H 0.7087 2.4050 1.2401